Conformers of CC(C)COC(=O)[C@H](N)C(C)(C)C, computed (gas phase, atoms numbered as in the SMILES, hydrogens last, machine-learned potential, ±0.4 kJ/mol)

| conformer | shape | ΔE (kJ/mol) |
| --- | --- | --- |
| 1 | C1-C2-C4-O5 63°; C2-C4-O5-C6 85°; C4-O5-C6-O7 1°; O5-C6-C8-N9 -136°; C6-C8-N9-H24 72° | 0.00 |
| 2 | C1-C2-C4-O5 -63°; C2-C4-O5-C6 173°; C4-O5-C6-O7 3°; O5-C6-C8-N9 -142°; C6-C8-N9-H24 73° | 0.01 |
| 3 | C1-C2-C4-O5 -176°; C2-C4-O5-C6 174°; C4-O5-C6-O7 3°; O5-C6-C8-N9 -142°; C6-C8-N9-H24 71° | 1.12 |
| 4 | C1-C2-C4-O5 59°; C2-C4-O5-C6 102°; C4-O5-C6-O7 -4°; O5-C6-C8-N9 -145°; C6-C8-N9-H24 74° | 5.26 |
| 5 | C1-C2-C4-O5 62°; C2-C4-O5-C6 176°; C4-O5-C6-O7 1°; O5-C6-C8-N9 -138°; C6-C8-N9-H24 -49° | 5.83 |